**Enthalpies of homolysis (calculated, isolated molecules, 298.15 K, some bonds left out, ±0.5 kcal/mol)**

COCCC[N+](C)(C)[O-]

bond: radicals formed | enthalpy of homolysis (kcal/mol)
- C-H: [CH2][N+](C)([O-])CCCOC + hydrogen atom ([H]) | 102.6
- C-H: COCC[CH][N+](C)(C)[O-] + hydrogen atom ([H]) | 100.5
- C-H: COC[CH]C[N+](C)(C)[O-] + hydrogen atom ([H]) | 99.3
- C-H: [CH2]OCCC[N+](C)(C)[O-] + hydrogen atom ([H]) | 96.3
- C-H: CO[CH]CC[N+](C)(C)[O-] + hydrogen atom ([H]) | 95.8
- C-C: [CH2]COC + [CH2][N+](C)(C)[O-] | 92.1
- C-C: [CH2]OC + [CH2]C[N+](C)(C)[O-] | 87.3
- C-O: methoxy radical (C[O]) + [CH2]CC[N+](C)(C)[O-] | 86.7
- C-O: methyl radical ([CH3]) + C[N+](C)([O-])CCC[O] | 83.7

CC(C)CN=CS(C)=O

- C-H: [CH2]C(C)CN=CS(C)=O + hydrogen atom ([H]) | 101.9
- C-H: [CH2]S(=O)C=NCC(C)C + hydrogen atom ([H]) | 101.5
- C-H: C[C](C)CN=CS(C)=O + hydrogen atom ([H]) | 98.1
- C-H: CC(C)CN=[C]S(C)=O + hydrogen atom ([H]) | 94.0
- C-C: methyl radical ([CH3]) + C[CH]CN=CS(C)=O | 89.7
- C-H: CC(C)[CH]N=CS(C)=O + hydrogen atom ([H]) | 85.2
- C-C: isopropyl radical (C[CH]C) + [CH2]N=CS(C)=O | 76.3
- C-S: CC(C)CN=C[S]=O + methyl radical ([CH3]) | 51.0
- C-S: [CH]=NCC(C)C + C[S]=O | 49.9

CSCC(=O)ON=Cc1ccncc1

- C-H: CSCC(=O)ON=Cc1[c]cncc1 + hydrogen atom ([H]) | 113.6
- C-C: [CH]=NOC(=O)CSC + [c]1ccncc1 | 110.9
- C-H: CSCC(=O)ON=Cc1c[c]ncc1 + hydrogen atom ([H]) | 107.5
- C-H: CSCC(=O)ON=[C]c1ccncc1 + hydrogen atom ([H]) | 103.6
- C-H: [CH2]SCC(=O)ON=Cc1ccncc1 + hydrogen atom ([H]) | 94.9
- C-H: CS[CH]C(=O)ON=Cc1ccncc1 + hydrogen atom ([H]) | 85.4
- C-C: [CH2]SC + O=[C]ON=Cc1ccncc1 | 83.3
- C-S: methyl radical ([CH3]) + O=C(C[S])ON=Cc1ccncc1 | 75.1
- C-O: CSC[C]=O + [O]N=Cc1ccncc1 | 70.9
- C-S: C[S] + [CH2]C(=O)ON=Cc1ccncc1 | 68.3
- N-O: CSCC([O])=O + [N]=Cc1ccncc1 | 49.5